Computed isomers (gas phase, 298.15 K)

C3H9BO3S (±0.016 eV):

{"isomer": "COCBS(C)(=O)=O", "delta_h_relative_to_the_lowest_isomer_listed_ev": 4.310}
{"isomer": "CSCOCB(O)O", "delta_h_relative_to_the_lowest_isomer_listed_ev": 0.000}

C11H11F3OS (±0.011 eV):

{"isomer": "CS/C=C\\OCc1ccc(C(F)(F)F)cc1", "delta_h_relative_to_the_lowest_isomer_listed_ev": 0.016}
{"isomer": "CS/C=C/OCc1ccc(C(F)(F)F)cc1", "delta_h_relative_to_the_lowest_isomer_listed_ev": 0.000}

C10H15N3S (±0.03 eV):

{"isomer": "CSC1(CCCc2cnncn2)CC1", "delta_h_relative_to_the_lowest_isomer_listed_ev": 1.523}
{"isomer": "c1cc(CN[C@H]2CCCCS2)cnn1", "delta_h_relative_to_the_lowest_isomer_listed_ev": 0.719}
{"isomer": "CN(C)c1ccc2c(c1NN)CCS2", "delta_h_relative_to_the_lowest_isomer_listed_ev": 0.705}
{"isomer": "CN(C)NC(=S)NCc1ccccc1", "delta_h_relative_to_the_lowest_isomer_listed_ev": 0.324}
{"isomer": "C1CC[C@H]2NCc3nnsc3[C@H]2CC1", "delta_h_relative_to_the_lowest_isomer_listed_ev": 0.312}
{"isomer": "C1C[C@H]2Cc3[nH]nnc3CC[C@@H]2CS1", "delta_h_relative_to_the_lowest_isomer_listed_ev": 0.000}

C9H17N (±0.009 eV):

{"isomer": "C1CC[C@H]2CC[C@H]2CNC1", "delta_h_relative_to_the_lowest_isomer_listed_ev": 0.122}
{"isomer": "C1CC[C@H]2CC[C@@H]2CNC1", "delta_h_relative_to_the_lowest_isomer_listed_ev": 0.000}